**Reaction enthalpies from bond strengths, calculated (gas phase, 298.15 K, bond dissociation enthalpies in kJ/mol, machine-learned potential, ±2 kJ/mol)**

NCC1(Cl)CCSC1 + F (hydrogen fluoride) -> NF + CC1(Cl)CCSC1: ΔH 214 kJ/mol
  broken: N-C in NCC1(Cl)CCSC1 363, F-H in F (hydrogen fluoride) 570
  formed: N-F in NF 292, C-H in CC1(Cl)CCSC1 427